## Reaction enthalpies from bond strengths (computed, gas phase, 298.15 K, bond dissociation enthalpies in kcal/mol, from a machine-learned potential, ±0.5 kcal/mol)

O=S(=O)(O)CCc1ccccc1 + methane, C → CS(=O)(=O)CCc1ccccc1 + water, O; broken S-O in O=S(=O)(O)CCc1ccccc1 91.2, C-H in methane, C 104.7; formed S-C in CS(=O)(=O)CCc1ccccc1 72.1, O-H in water, O 118.6; ΔH 195.9 - 190.7 = 5.2 kcal/mol

O=S(=O)(O)CCl + hydrogen fluoride, F → O=S(=O)(O)C(F)Cl + hydrogen, [H][H]; broken C-H in O=S(=O)(O)CCl 98.4, F-H in hydrogen fluoride, F 136.3; formed C-F in O=S(=O)(O)C(F)Cl 105.2, H-H in hydrogen, [H][H] 104.1; ΔH 234.7 - 209.3 = 25.4 kcal/mol